# Conformers of O=C(Nc1ncon1)[C@](F)(CO)Cc1cnncn1, computed (gas phase, atoms numbered as in the SMILES, hydrogens last, from a machine-learned potential, ±0.004 eV)

conformer	shape	relative energy (eV)
1	O1-C2-N3-C4 0°; C2-N3-C4-N5 -179°; O1-C2-C9-F10 -174°; C2-C9-C11-O12 -169°; C9-C11-O12-H24 81°; hydrogen bond O12-H···N19 2.05 Å	0.000
2	O1-C2-N3-C4 11°; C2-N3-C4-N5 -50°; O1-C2-C9-F10 179°; C2-C9-C11-O12 -70°; C9-C11-O12-H24 53°; hydrogen bond O12-H···O1 2.09 Å	0.071
3	O1-C2-N3-C4 1°; C2-N3-C4-N5 -41°; O1-C2-C9-F10 -17°; C2-C9-C11-O12 -74°; C9-C11-O12-H24 -79°; hydrogen bond N3-H···O12 1.97 Å; hydrogen bond O12-H···N19 2.07 Å	0.115
4	O1-C2-N3-C4 -1°; C2-N3-C4-N5 -179°; O1-C2-C9-F10 169°; C2-C9-C11-O12 -68°; C9-C11-O12-H24 53°; hydrogen bond O12-H···O1 2.05 Å	0.118
5	O1-C2-N3-C4 5°; C2-N3-C4-N5 176°; O1-C2-C9-F10 171°; C2-C9-C11-O12 -174°; C9-C11-O12-H24 -177°	0.144